Enthalpies of isomers of C7H13NO (calculated, gas phase, 298.15 K, from a machine-learned potential, ±0.8 kJ/mol)

| isomer | enthalpy above the lowest of these (kJ/mol) |
| --- | --- |
| C1C[C@@H]2CCO[C@@H]2CN1 | 0.0 |
| C1C[C@@H]2CCO[C@H]2CN1 | 11.8 |